**Calculated tautomers (gas phase, 298.15 K, ±2 kJ/mol)**

tautomer A: tautomer B, ΔH (A to B) (kJ/mol), ΔG (A to B) (kJ/mol)
COC(C=CO)CCCO: COC(CC=O)CCCO, -25.8, -24.9
COC(C=CO)CCO: COC(CC=O)CCO, -15.0, -20.0
COC(C=CO)COC(C)=O: COC(CC=O)COC(C)=O, -26.9, -30.2
C=C(O)OCC(CC=O)OC: COC(CC=O)COC(C)=O, -113.9, -117.9
C=C(O)OCC(C=CO)OC: COC(CC=O)COC(C)=O, -148.6, -149.9